Relaxed molecules: computed positions (pm); atoms in the order of the SMILES, hydrogens last

## NC/C=C\P(=O)(O)O

atom x y z
N1 101.4 -40.1 131.3
C2 139.7 -116.0 12.4
C3 54.0 -91.4 -108.0
C4 -48.5 -7.0 -124.1
P5 -112.6 109.5 -4.5
O6 -18.9 217.0 29.5
O7 -246.7 159.6 -72.4
O8 -167.0 24.1 116.0
H9 121.3 58.7 118.7
H10 155.1 -71.9 210.8
H11 132.6 -222.3 36.6
H12 243.8 -98.5 -17.2
H13 82.1 -152.5 -193.2
H14 -97.6 -5.0 -220.6
H15 -251.2 255.6 -69.1
H16 -87.7 -19.9 153.8

Bonds of each atom but hydrogen, with their lengths:
N1: C2 146.2, H9 101.6, H10 101.1
C2: N1 146.2, C3 149.8, H11 109.3, H12 109.6
C3: C2 149.8, C4 133.7, H13 108.5
C4: C3 133.7, P5 178.8, H14 108.3
P5: C4 178.8, O6 146.6, O7 158.4, O8 157.4
O6: P5 146.6
O7: P5 158.4, H15 96.2
O8: P5 157.4, H16 98.3

Angles: N1–C2–C3 115°, C2–C3–C4 130°, C3–C4–P5 127°, C4–P5–O6 114°, C4–P5–O7 103°, C4–P5–O8 106°, O6–P5–O7 114°, O6–P5–O8 116°, O7–P5–O8 102°

C3=C4 Z: C2 and P5 on the same side

## COc1ccc(C=S)cc1

atom x y z
C1 33.3 280.5 -147.7
O2 50.6 230.5 -16.3
C3 24.2 99.4 4.0
C4 40.9 54.2 135.7
C5 16.9 -77.6 167.1
C6 -24.7 -168.3 68.1
C7 -50.8 -308.4 96.7
S8 -37.8 -383.8 240.1
C9 -40.9 -121.7 -62.3
C10 -16.9 11.3 -95.6
H11 100.3 230.5 -217.7
H12 57.9 385.9 -142.9
H13 -69.9 268.4 -180.9
H14 73.0 125.1 210.6
H15 29.6 -113.4 268.3
H16 -82.3 -366.1 9.8
H17 -73.0 -190.5 -139.4
H18 -30.3 43.9 -197.5

Bonds of each atom but hydrogen, with their lengths:
C1: O2 141.7, H11 109.0, H12 108.3, H13 109.1
O2: C1 141.7, C3 135.3
C3: O2 135.3, C4 140.2, C10 139.2
C4: C3 140.2, C5 137.6, H14 108.0
C5: C4 137.6, C6 140.6, H15 108.1
C6: C5 140.6, C7 145.4, C9 139.4
C7: C6 145.4, S8 162.5, H16 109.0
S8: C7 162.5
C9: C6 139.4, C10 139.2, H17 108.2
C10: C3 139.2, C9 139.2, H18 107.8

Angles: C1–O2–C3 117°, O2–C3–C4 115°, O2–C3–C10 124°, C4–C3–C10 120°, C3–C4–C5 120°, C4–C5–C6 121°, C5–C6–C7 122°, C5–C6–C9 119°, C7–C6–C9 119°, C6–C7–S8 127°, C6–C9–C10 122°, C3–C10–C9 119°

## CC(=O)NCSSCc1ccccc1

atom x y z
C1 -61.9 430.2 46.9
C2 31.1 322.1 95.4
O3 128.5 344.7 164.5
N4 -2.4 195.1 56.1
C5 90.1 87.6 72.6
S6 212.0 72.9 -64.0
S7 91.6 46.4 -225.4
C8 70.3 -135.3 -233.8
C9 9.5 -192.2 -109.7
C10 89.7 -255.1 -14.7
C11 35.2 -299.7 105.4
C12 -100.2 -282.2 131.2
C13 -181.3 -220.8 36.1
C14 -126.7 -176.1 -83.4
H15 -59.0 513.2 116.9
H16 -164.1 394.6 35.5
H17 -26.6 465.6 -50.0
H18 -71.9 184.6 -15.9
H19 37.3 -6.7 82.6
H20 150.6 106.9 161.0
H21 167.4 -179.8 -254.5
H22 5.9 -149.6 -320.8
H23 195.4 -267.5 -34.2
H24 98.6 -347.6 178.7
H25 -142.6 -316.3 224.6
H26 -286.9 -207.8 55.3
H27 -189.5 -127.1 -156.7

Bonds of each atom but hydrogen, with their lengths:
C1: C2 150.6, H15 108.6, H16 108.8, H17 109.0
C2: C1 150.6, O3 121.5, N4 137.1
O3: C2 121.5
N4: C2 137.1, C5 142.8, H18 100.6
C5: N4 142.8, S6 183.7, H19 108.5, H20 108.8
S6: C5 183.7, S7 203.1
S7: S6 203.1, C8 183.1
C8: S7 183.1, C9 149.4, H21 108.8, H22 109.2
C9: C8 149.4, C10 139.3, C14 139.6
C10: C9 139.3, C11 139.2, H23 108.2
C11: C10 139.2, C12 138.9, H24 108.1
C12: C11 138.9, C13 139.3, H25 108.1
C13: C12 139.3, C14 138.8, H26 108.1
C14: C9 139.6, C13 138.8, H27 108.2

Angles: C1–C2–O3 123°, C1–C2–N4 115°, O3–C2–N4 122°, C2–N4–C5 120°, N4–C5–S6 114°, C5–S6–S7 102°, S6–S7–C8 104°, S7–C8–C9 113°, C8–C9–C10 120°, C8–C9–C14 121°, C10–C9–C14 119°, C9–C10–C11 120°, C10–C11–C12 120°, C11–C12–C13 120°, C12–C13–C14 120°, C9–C14–C13 121°